Computed enthalpies of isomers (gas phase, 298.15 K):

**C6H9ClOS (±0.8 kJ/mol)**

isomer: ΔH relative to the lowest isomer listed (kJ/mol)
- C[S@@](=O)[C@@H]1CCC=C1Cl: 0
- C[S@@](=O)[C@H]1CCC=C1Cl: 2

**C16H21N5O (±1.3 kJ/mol)**

- CC(=O)N[C@@H]1NCC[C@@H]2CCCC[C@]21C#Cc1ccnnn1: 0
- CC(=O)N[C@@H]1NCC[C@H]2CCCC[C@]21C#Cc1ccnnn1: 9
- CC(=O)N[C@@H]1NCC[C@@H]2CCCC[C@@]21C#Cc1ccnnn1: 11
- CC(=O)N[C@@H]1NCC[C@H]2CCCC[C@@]21C#Cc1ccnnn1: 20

**C15H23NO7 (±1.4 kJ/mol)**

- COC(=O)[C@@H]1C[C@@H](OC)[C@@](C(=O)C[C@H]2CCCCO2)([N+](=O)[O-])C1: 0
- COC(=O)[C@@H]1C[C@@H](OC)[C@@](C(=O)C[C@@H]2CCCCO2)([N+](=O)[O-])C1: 6
- COC(=O)[C@@H]1C[C@@H](OC)[C@](C(=O)C[C@H]2CCCCO2)([N+](=O)[O-])C1: 10
- COC(=O)[C@@H]1C[C@H](OC)[C@@](C(=O)C[C@@H]2CCCCO2)([N+](=O)[O-])C1: 12

**C5H10OS (±0.7 kJ/mol)**

- CC[C@@H](O)/C=C/S: 0
- CC[C@@H](O)/C=C\S: 1

**C9H16O2 (±0.9 kJ/mol)**

- CC(C)(C)/C=C/[C@@H](C=O)CO: 0
- CC(C)(C)/C=C\[C@@H](C=O)CO: 17

**C12H23NOSi (±1 kJ/mol)**

- C#C[C@@]1(O)[C@@H]([Si](C)(C)C)CCCN1CC: 0
- C#C[C@@]1(O)[C@H]([Si](C)(C)C)CCCN1CC: 5

**C8H7F3O2 (±2 kJ/mol)**

- O=C/C=C/C=C/C=C\OC(F)(F)F: 0
- CC#C[C@@H](C=O)/C=C/OC(F)(F)F: 97

**C9H17OP (±0.9 kJ/mol)**

- C=CO[C@@H](/C=C/CC)P(C)C: 0
- C=CO[C@@H](/C=C\CC)P(C)C: 6